Computed conformers (isolated molecules, atoms numbered as in the SMILES, hydrogens last, ±0.4 kJ/mol)

C=CCCC(=O)N(C)CC(=O)O

conformer: shape | ΔE (kJ/mol)
1: C1-C2-C3-C4 116°; C2-C3-C4-C5 70°; C3-C4-C5-O6 6°; C4-C5-N7-C8 -16°; C5-N7-C9-C10 79° | 0.0
2: C1-C2-C3-C4 116°; C2-C3-C4-C5 179°; C3-C4-C5-O6 5°; C4-C5-N7-C8 -9°; C5-N7-C9-C10 81°; hydrogen bond O12-H···O6 1.77 Å | 0.8
3: C1-C2-C3-C4 -114°; C2-C3-C4-C5 -71°; C3-C4-C5-O6 -3°; C4-C5-N7-C8 -8°; C5-N7-C9-C10 81°; hydrogen bond O12-H···O6 1.76 Å | 1.1
4: C1-C2-C3-C4 1°; C2-C3-C4-C5 180°; C3-C4-C5-O6 2°; C4-C5-N7-C8 -16°; C5-N7-C9-C10 78° | 1.7
5: C1-C2-C3-C4 116°; C2-C3-C4-C5 63°; C3-C4-C5-O6 74°; C4-C5-N7-C8 18°; C5-N7-C9-C10 -77° | 1.8

N#Cc1nnn(/C(COCN)=N/c2ccc([C@@H](Cl)OC=O)nc2)n1

1: N5-N6-C7-C8 12°; N6-C7-C8-O9 76°; C7-C8-O9-C10 -170°; C8-O9-C10-N11 70°; O9-C10-N11-H29 53° | 0.0
2: N5-N6-C7-C8 -163°; N6-C7-C8-O9 74°; C7-C8-O9-C10 -165°; C8-O9-C10-N11 179°; O9-C10-N11-H29 61° | 1.6
3: N5-N6-C7-C8 -21°; N6-C7-C8-O9 118°; C7-C8-O9-C10 -69°; C8-O9-C10-N11 -64°; O9-C10-N11-H29 72° | 5.4
4: N5-N6-C7-C8 12°; N6-C7-C8-O9 76°; C7-C8-O9-C10 -164°; C8-O9-C10-N11 178°; O9-C10-N11-H29 61° | 9.2
5: N5-N6-C7-C8 180°; N6-C7-C8-O9 167°; C7-C8-O9-C10 -84°; C8-O9-C10-N11 178°; O9-C10-N11-H29 58° | 11.8

N#Cc1nnn(/C(COCN)=N\c2ccc([C@@H](Cl)OC=O)nc2)n1

1: N5-N6-C7-C8 -46°; N6-C7-C8-O9 -53°; C7-C8-O9-C10 -71°; C8-O9-C10-N11 -175°; O9-C10-N11-H29 -62° | 0.0
2: N5-N6-C7-C8 124°; N6-C7-C8-O9 -50°; C7-C8-O9-C10 -71°; C8-O9-C10-N11 -176°; O9-C10-N11-H29 58° | 2.1
3: N5-N6-C7-C8 39°; N6-C7-C8-O9 54°; C7-C8-O9-C10 -168°; C8-O9-C10-N11 178°; O9-C10-N11-H29 61° | 2.6
4: N5-N6-C7-C8 135°; N6-C7-C8-O9 -53°; C7-C8-O9-C10 165°; C8-O9-C10-N11 -179°; O9-C10-N11-H29 -61° | 3.1